Reaction energies (computed, isolated molecules, 298.15 K, ±0.6 kcal/mol)

| reaction | type | reaction enthalpy (kcal/mol) |
| --- | --- | --- |
| CN(C)CC(N)C(N)=O + methane, C = CC(N)CN(C)C + formamide, NC=O | exchange of groups with methane | 10.4 |
| CN(C)CC(N)C(N)=O + chlorine, ClCl = CN(C)CC(N)(Cl)C(N)=O + hydrogen chloride, Cl | chlorination of a saturated carbon | -29.0 |
| CN(C)CC(N)C(N)=O + methane, C = acetamide, CC(N)=O + CN(C)CCN | exchange of groups with methane | 8.2 |
| CN(C)CC(N)C(N)=O + water, O = CN(C)CC(N)C(=O)O + ammonia, N | hydrolysis of the C(=O)-N bond | 2.3 |
| CN(C)CC(N)C(N)=O + chlorine, ClCl = CN(CCl)CC(N)C(N)=O + hydrogen chloride, Cl | chlorination of a saturated carbon | -32.2 |
| CN(C)CC(N)CC#N + water, O = CN(C)CC(N)CC(N)=O | addition of water to the C≡N bond | -17.8 |
| CN(C)CC(N)CC#N + chlorine, ClCl = CN(CCl)CC(N)CC#N + hydrogen chloride, Cl | chlorination of a saturated carbon | -33.5 |
| CN(C)CC(N)CC#N + methane, C = CCN(C)C + N#CCCN | exchange of groups with methane | 6.8 |
| CN(C)CC(N)CC#N + methane, C = CCC#N + CN(C)CCN | exchange of groups with methane | 6.4 |
| CN(C)CC(N)CC#N + chlorine, ClCl = CN(C)CC(N)C(Cl)C#N + hydrogen chloride, Cl | chlorination of a saturated carbon | -25.6 |
| CN(C)CC(N)CF + chlorine, ClCl = CN(C)C(Cl)C(N)CF + hydrogen chloride, Cl | chlorination of a saturated carbon | -35.9 |
| CN(C)CC(N)CF + methane, C = CCF + CN(C)CCN | exchange of groups with methane | 5.2 |
| CN(C)CC(N)CF + methane, C = CCN(C)C + NCCF | exchange of groups with methane | 6.1 |
| CN(C)CC(N)CF + chlorine, ClCl = CN(C)CC(N)(Cl)CF + hydrogen chloride, Cl | chlorination of a saturated carbon | -33.7 |
| CN(C)CCN + methane, C = CCN(C)C + methylamine, CN | exchange of groups with methane | 5.5 |
| CN(C)CCN + methane, C = ethylamine, CCN + trimethylamine, CN(C)C | exchange of groups with methane | 4.4 |
| CN(C)CCN + chlorine, ClCl = CN(C)C(Cl)CN + hydrogen chloride, Cl | chlorination of a saturated carbon | -36.3 |
| CN(C)CCN + chlorine, ClCl = CN(CCl)CCN + hydrogen chloride, Cl | chlorination of a saturated carbon | -34.6 |
| COC(=O)C(N)CC(F)F + chlorine, ClCl = COC(=O)C(N)C(Cl)C(F)F + hydrogen chloride, Cl | chlorination of a saturated carbon | -27.4 |
| COC(=O)C(N)CC(F)F + chlorine, ClCl = NC(CC(F)F)C(=O)OCCl + hydrogen chloride, Cl | chlorination of a saturated carbon | -25.4 |
| COC(=O)C(N)CC(F)F + water, O = methanol, CO + NC(CC(F)F)C(=O)O | hydrolysis of the C(=O)-O bond | 5.2 |
| COC(=O)C(N)CC(F)F + methane, C = CCC(F)F + COC(=O)CN | exchange of groups with methane | 4.6 |
| COC(=O)C(N)CC(F)F + methane, C = CC(N)CC(F)F + methyl formate, COC=O | exchange of groups with methane | 8.3 |
| COC(=O)CC(N)CF + water, O = methanol, CO + NC(CF)CC(=O)O | hydrolysis of the C(=O)-O bond | 5.0 |
| COC(=O)CC(N)CF + chlorine, ClCl = COC(=O)C(Cl)C(N)CF + hydrogen chloride, Cl | chlorination of a saturated carbon | -25.7 |
| COC(=O)CC(N)CF + methane, C = CCF + COC(=O)CCN | exchange of groups with methane | 5.2 |
| COC(=O)CC(N)CF + methane, C = fluoromethane, CF + COC(=O)CC(C)N | exchange of groups with methane | 5.7 |
| COC(=O)CC(N)CF + chlorine, ClCl = COC(=O)CC(N)C(F)Cl + hydrogen chloride, Cl | chlorination of a saturated carbon | -31.6 |